Enthalpies of isomers (calculated, gas phase, 298.15 K):

C9H10BrClO (±2 kJ/mol):

{"isomer": "COc1ccc(C[C@H](Cl)Br)cc1", "relative_enthalpy_kj_per_mol": 48.9}
{"isomer": "OC[C@H](Br)Cc1ccc(Cl)cc1", "relative_enthalpy_kj_per_mol": 0.0}

C4H5BrS (±0.7 kJ/mol):

{"isomer": "C=C(S)/C=C\\Br", "relative_enthalpy_kj_per_mol": 11.5}
{"isomer": "C=C(S)/C=C/Br", "relative_enthalpy_kj_per_mol": 0.0}